Computed geometry (isolated molecules, Å, at the energy minimum):

46
C14H23F3N2O3S
C -3.6486 -0.4412 -1.2021
H -0.3328 1.9221 2.5577
C 4.2735 1.0533 -1.9850
H 0.0547 2.9713 0.3377
O -1.8241 2.5311 -0.3875
S 3.2800 -1.1455 0.4968
H 2.4635 -1.6602 2.8812
H -2.0119 1.6194 2.1277
F 5.2132 0.8722 -1.0538
C 1.4659 -1.6245 2.4458
O 0.7578 -2.0215 0.2382
C -1.3878 1.3888 -1.1032
N -2.2199 1.2995 -2.2790
H -2.8515 -1.2019 0.6666
N 0.9602 -3.3123 0.8251
F 4.7455 0.5031 -3.1108
O 3.0853 0.5414 -1.6321
H -1.3209 3.7469 1.1344
C 0.9100 0.2986 0.8041
H -3.2218 -1.2607 -1.7885
H 0.8435 -0.9924 3.0759
C -2.8600 -0.2737 0.0905
H 1.3792 -3.8020 2.8152
C -0.9682 2.8118 0.7048
H 1.4555 0.9710 1.4695
H 3.9110 -1.3610 -1.7753
H 2.1469 -1.2530 -1.5815
C -1.4205 0.1401 -0.2062
H -4.0876 1.6468 -1.4610
C -1.0005 1.6884 1.7250
H 1.1292 0.6380 -0.2077
C -0.6024 0.3581 1.0787
H -0.8598 -0.4488 1.7719
H -0.1912 -3.0336 2.5304
H -0.3615 1.5646 -1.4526
H -4.6880 -0.6998 -0.9911
C 0.8619 -3.0242 2.2578
H 1.9386 -3.5194 0.6186
H -3.3465 0.4869 0.7056
H -4.0924 0.7417 -2.9661
C -3.5837 0.8491 -2.0089
H -1.7732 0.6873 -2.9486
C 3.1022 -0.8477 -1.2613
H -0.9528 -0.6693 -0.7745
C 1.5076 -1.0867 1.0051
F 4.1226 2.3476 -2.1875

Structure: FC(F)(F)OCS[C@]1(C[C@H]2CCO[C@@H]3NCCC[C@H]23)CCNO1